Calculated electron affinities of radicals (gas phase, 298.15 K, ±2 kJ/mol)

radical,anion,electron affinity (kJ/mol)
CN(C)[C]1CCOC1=O,CN(C)[C-]1CCOC1=O,113
CCC1COC(=O)[C]1N,CCC1COC(=O)[C-]1N,116
CCC1COC(=O)[C]1O,CCC1COC(=O)[C-]1O,131
C[C]1CCOC1=O,C[C-]1CCOC1=O,147
CSC1COC(=O)[C]1N,CSC1COC(=O)[C-]1N,147
CCC1COC(=O)C1[NH],CCC1COC(=O)C1[NH-],152
CSC1COC(=O)C1[NH],CSC1COC(=O)C1[NH-],161
CS[C]1CCOC1=O,CS[C-]1CCOC1=O,173
CC1[CH]C(=O)OC1,CC1[CH-]C(=O)OC1,173
COCC1[CH]C(=O)OC1,COCC1[CH-]C(=O)OC1,186
N#C[C]1COC(=O)C1,N#C[C-]1COC(=O)C1,200
CS(=O)[C]1COC(=O)C1,CS(=O)[C-]1COC(=O)C1,216
[CH2]S(=O)C1COC(=O)C1,[CH2-]S(=O)C1COC(=O)C1,224
CS(=O)C1[CH]C(=O)OC1,CS(=O)C1[CH-]C(=O)OC1,242
N#CC1[CH]C(=O)OC1,N#CC1[CH-]C(=O)OC1,243
CCC1COC(=O)C1[O],CCC1COC(=O)C1[O-],260
N#C[C]1CCOC1=O,N#C[C-]1CCOC1=O,270
N#C[C]1C(=O)OCC1F,N#C[C-]1C(=O)OCC1F,338